Computed enthalpies of homolysis (gas phase, 298.15 K, from a machine-learned potential, ±2 kJ/mol):

NCC(CCl)CC(=O)O

bond: radicals formed; enthalpy of homolysis (kJ/mol)
O-H: NCC(CCl)CC([O])=O + hydrogen atom, [H]; 460
C-O: NCC(CCl)C[C]=O + hydroxyl radical, [OH]; 459
N-H: [NH]CC(CCl)CC(=O)O + hydrogen atom, [H]; 417
C-H: NCC([CH]Cl)CC(=O)O + hydrogen atom, [H]; 411
C-H: NC[C](CCl)CC(=O)O + hydrogen atom, [H]; 402
C-H: NCC([CH]C(=O)O)CCl + hydrogen atom, [H]; 397
C-C: [CH2]C(CN)CCl + O=[C]O; 394
C-H: N[CH]C(CCl)CC(=O)O + hydrogen atom, [H]; 387
C-C: NC[CH]CC(=O)O + [CH2]Cl; 367
C-N: amino radical, [NH2] + [CH2]C(CCl)CC(=O)O; 366
C-Cl: [CH2]C(CN)CC(=O)O + chlorine atom, [Cl]; 359
C-C: NC[CH]CCl + [CH2]C(=O)O; 356
C-C: [CH2]N + O=C(O)C[CH]CCl; 343

BrCOc1cnncn1

C-H: BrCOc1cnn[c]n1 + hydrogen atom, [H]; 462
C-H: BrCOc1[c]nncn1 + hydrogen atom, [H]; 457
C-O: [O]CBr + [c]1cnncn1; 422
C-H: Br[CH]Oc1cnncn1 + hydrogen atom, [H]; 417
C-O: [CH2]Br + [O]c1cnncn1; 312
C-Br: bromine atom, [Br] + [CH2]Oc1cnncn1; 283

CC(=O)ON1CCN(C(C)=O)CC1

C-H: [CH2]C(=O)N1CCN(OC(C)=O)CC1 + hydrogen atom, [H]; 415
C-H: [CH2]C(=O)ON1CCN(C(C)=O)CC1 + hydrogen atom, [H]; 412
C-H: CC(=O)ON1[CH]CN(C(C)=O)CC1 + hydrogen atom, [H]; 405
C-H: CC(=O)ON1C[CH]N(C(C)=O)CC1 + hydrogen atom, [H]; 391
C-C: methyl radical, [CH3] + CC(=O)N1CCN(O[C]=O)CC1; 386
C-N: CC(=O)ON1CC[N]CC1 + acetyl radical, C[C]=O; 382
C-C: CC(=O)ON1CCN([C]=O)CC1 + methyl radical, [CH3]; 361
C-O: acetyl radical, C[C]=O + CC(=O)N1CCN([O])CC1; 281
N-O: CC([O])=O + CC(=O)N1CC[N]CC1; 229